## Electron affinities of radicals, computed (isolated molecules, 298.15 K, ±2 kJ/mol)

| radical | anion | electron affinity (kJ/mol) |
| --- | --- | --- |
| Cc1ccc2ccc(C[NH])nc2c1 | Cc1ccc2ccc(C[NH-])nc2c1 | 119 |
| O=C([CH]S)C=CCF | O=C(C=CCF)[CH-]S | 203 |
| O=C(C=CCF)C[S] | O=C(C=CCF)C[S-] | 261 |
| [NH]Cc1csc(-c2ccccc2)n1 | [NH-]Cc1csc(-c2ccccc2)n1 | 114 |
| CC(=O)[N]CC(=O)CC(N)=O | CC(=O)[N-]CC(=O)CC(N)=O | 331 |
| CC(=O)N[CH]C(=O)CC(N)=O | CC(=O)N[CH-]C(=O)CC(N)=O | 232 |
| CC(=O)NCC(=O)[CH]C(N)=O | CC(=O)NCC(=O)[CH-]C(N)=O | 317 |
| CC(=O)NCC(=O)CC([NH])=O | CC(=O)NCC(=O)CC([NH-])=O | 368 |
| C[C]1CC(Br)CCC1=O | C[C-]1CC(Br)CCC1=O | 180 |
| CC1CC(Br)C[CH]C1=O | CC1CC(Br)C[CH-]C1=O | 196 |
| [O]C(=O)N(CO)c1ccc(F)cc1 | O=C([O-])N(CO)c1ccc(F)cc1 | 392 |
| [C]#CCOC(=O)CCl | [C-]#CCOC(=O)CCl | 339 |
| C#CCOC(=O)[CH]Cl | C#CCOC(=O)[CH-]Cl | 202 |
| CC(C)(C)c1cccc(C(=O)[CH]C(F)(F)F)c1 | CC(C)(C)c1cccc(C(=O)[CH-]C(F)(F)F)c1 | 283 |
| COC(=O)C1=NN=N[N]1 | COC(=O)c1nnn[n-]1 | 442 |
| FC(F)(F)C1=N[N]N=C1 | FC(F)(F)c1cn[n-]n1 | 410 |